Geometry (calculated, gas phase, Å, at the energy minimum)

**CN(C)/C=C(/O)CCc1ccccc1, C12H17NO**

31
CN(C)/C=C(/O)CCc1ccccc1
H -1.1344 3.8418 0.3297
C 0.3481 -1.8528 -0.1100
H 1.7872 -1.5688 1.4498
C 2.6654 -1.2528 -0.4857
H -1.9693 3.2515 -1.1208
C -1.6563 -0.8828 1.0758
O -0.5208 -0.1656 3.0279
H -0.0190 0.5546 3.4189
H -2.6127 2.8692 0.4838
H -0.4083 -2.4939 1.7806
H -0.0257 2.1144 1.8396
H 3.6457 -1.0292 -0.0880
C -0.7932 -2.1311 0.8278
C -1.7011 2.9989 -0.0958
C -0.9001 0.2012 1.7620
H 1.0108 -1.5176 -3.4272
C 0.2572 1.8952 -0.9146
C 1.1857 -1.5270 -2.3603
H 0.9161 2.7036 -0.5609
H -1.4301 -2.9132 0.4123
C 2.4507 -1.2353 -1.8593
H 3.2619 -1.0005 -2.5340
H -0.0381 2.1187 -1.9396
H -0.8382 -2.0548 -1.8858
N -0.9358 1.7620 -0.0872
C -0.5892 1.3908 1.2397
C 0.1451 -1.8315 -1.4905
H -2.0298 -0.4887 0.1331
C 1.6198 -1.5584 0.3802
H -2.5055 -1.1595 1.7043
H 0.8139 0.9616 -0.9059

Rotational constants (GHz): 0.901, 0.552, 0.434

**CN(C)/C=C(\O)CCc1ccccc1, C12H17NO**

31
CN(C)/C=C(\O)CCc1ccccc1
H -2.4995 -0.1935 1.7831
H 0.6351 1.3054 -1.5865
N -0.0233 -0.4939 -2.4236
H -0.3343 -2.2658 1.1840
H 0.8838 -0.7870 3.2227
C 1.5962 2.2917 1.9979
C -0.6235 1.5989 1.3616
H -1.6210 -1.1437 2.9751
C 0.7450 0.1469 2.6917
H -0.4046 -2.2270 -3.5254
C -0.0095 -1.1692 -1.1647
O -2.2382 -0.5166 -0.8606
C -1.1196 -1.1511 -0.4198
C 0.3959 2.5456 1.3438
C 1.7680 1.0881 2.6743
C 0.3015 -1.4002 -3.5175
H 0.2525 3.4808 0.8200
C -0.4622 0.3891 2.0359
H 0.8034 1.1903 -3.3504
H -1.9846 -0.1770 -1.7359
H 2.6958 0.8850 3.1906
H 0.2319 -0.8674 -4.4651
H 1.9359 0.3266 -2.2898
C -1.5392 -0.6592 2.0012
H -1.5537 1.7919 0.8426
H 0.9000 -1.6528 -0.8181
C -1.2560 -1.7368 0.9405
H 2.3890 3.0261 1.9858
H 1.3175 -1.8081 -3.4232
C 0.8910 0.6441 -2.4115
H -2.0732 -2.4612 0.9411

Rotational constants (GHz): 0.997, 0.480, 0.389

**C=C[C@@H](CC=O)Cc1ccncc1, C11H13NO**

26
C=C[C@@H](CC=O)Cc1ccncc1
H 2.1312 -0.4304 -2.3140
O 1.3916 -2.9817 -0.6717
C 0.1456 0.4116 1.2577
H -1.4494 2.9638 2.8055
H 0.7747 -1.2086 -3.0831
H 0.2419 1.5219 -2.2161
H -1.7137 -1.0327 3.6903
H -2.3804 0.1834 -1.3696
H -0.1342 -1.6323 1.8764
C -0.2425 1.7170 1.5382
N -1.6630 0.9919 3.3379
H -0.4362 -1.1303 -0.8144
H 1.7420 -0.7274 0.4480
C -1.7187 0.9156 -1.8137
C 1.2579 -1.0604 -2.1117
H 0.1431 2.5441 0.9574
C 0.3059 -0.3921 -1.1256
C -0.3970 0.7619 -1.7730
C 1.0732 0.0717 0.1291
H 1.6854 0.9392 -0.1299
H -2.1714 1.7770 -2.2827
C -0.4000 -0.5972 2.0488
C -1.2858 -0.2608 3.0632
C -1.1380 1.9528 2.5753
H 2.4846 -2.8872 -2.3498
C 1.7531 -2.4111 -1.6727

Rotational constants (GHz): 1.316, 0.505, 0.413

**O=C(CCl)Cc1ccc(F)cc1, C9H8ClFO**

20
O=C(CCl)Cc1ccc(F)cc1
C 1.9082 -1.0779 0.5767
C -2.3306 -0.6557 -0.3940
H 0.2115 2.1737 0.2992
C 0.9866 -0.2070 1.4027
Cl 3.1244 1.1242 -0.5317
H 1.4990 0.7158 1.6699
H 3.2456 -1.1660 -1.0832
C -1.6411 1.6531 -0.6408
C -0.2636 0.1068 0.6158
H 0.7527 -0.7601 2.3099
C -0.5008 1.3825 0.1094
C 2.4561 -0.5161 -0.7249
H -1.8404 2.6384 -1.0345
H -1.0093 -1.9028 0.7380
C -2.5332 0.6250 -0.8777
H -3.0549 -1.4288 -0.6022
C -1.1871 -0.9067 0.3534
O 2.1583 -2.2231 0.8727
F -3.6364 0.8762 -1.6001
H 1.6550 -0.4513 -1.4585

Rotational constants (GHz): 1.457, 0.451, 0.381

**C[Si](C)(C)[C@@H](F)CF, C5H12F2Si**

20
C[Si](C)(C)[C@@H](F)CF
H -2.0386 -0.4146 -1.7792
H -0.9635 1.4476 1.7040
C 0.4251 1.4208 -1.2224
C 2.1617 -0.6156 0.2823
H -0.5576 1.8884 -1.2920
C -0.7410 -1.2333 -0.3003
C -2.1007 -0.8033 -0.7621
H 0.6573 0.9679 -2.1877
H -0.1404 0.1330 2.5423
H 1.1573 2.2103 -1.0473
H -0.3139 -1.8502 -1.0991
F -2.6097 0.2097 0.0435
H 2.4753 -1.0456 -0.6696
H 2.9093 0.1223 0.5765
F -0.8806 -2.0763 0.8196
H 0.7448 1.6057 2.1390
Si 0.4737 0.1666 0.1590
H 2.1660 -1.4105 1.0287
C -0.0200 0.9112 1.7885
H -2.8045 -1.6341 -0.7238

Rotational constants (GHz): 1.972, 1.290, 1.106